## Isomers of C4H8N2O3 (computed, isolated molecules, 298.15 K, machine-learned potential, ±0.19 kcal/mol)

isomer                     ΔH relative to the lowest isomer listed (kcal/mol)
NC(=O)[C@@]1(NO)C[C@H]1O   0.0
NC(=O)[C@@]1(NO)C[C@@H]1O  2.2